Deprotonation enthalpies (calculated, gas phase, 298.15 K, machine-learned potential, ±0.4 kcal/mol)

CSCC=CCCO:

ion formed	atom	deprotonation enthalpy (kcal/mol)
CSCC=CCC[O-]	O	366.5

CSCC=CCN:

ion formed	atom	deprotonation enthalpy (kcal/mol)
CSCC=CC[NH-]	N	389.0

CSCC=CCO:

ion formed	atom	deprotonation enthalpy (kcal/mol)
CSCC=CC[O-]	O	369.4